Enthalpies of isomers (computed, gas phase, 298.15 K):

**C12H15N (±0.01 eV)**

{"isomer": "Cc1ccc(/C=C/C=C/CN)cc1", "enthalpy_above_the_lowest_of_these_ev": 0.000}
{"isomer": "Cc1ccc(/C=C/C=C\\CN)cc1", "enthalpy_above_the_lowest_of_these_ev": 0.065}
{"isomer": "Cc1ccc(/C=C\\C=C\\CN)cc1", "enthalpy_above_the_lowest_of_these_ev": 0.102}
{"isomer": "Cc1ccc(/C=C\\C=C/CN)cc1", "enthalpy_above_the_lowest_of_these_ev": 0.172}

**C13H10ClF (±0.03 eV)**

{"isomer": "Fc1ccc(Cc2cccc(Cl)c2)cc1", "enthalpy_above_the_lowest_of_these_ev": 0.000}
{"isomer": "Fc1ccc([C@H](Cl)c2ccccc2)cc1", "enthalpy_above_the_lowest_of_these_ev": 0.067}
{"isomer": "F[C@H](c1ccccc1)c1ccc(Cl)cc1", "enthalpy_above_the_lowest_of_these_ev": 0.067}

**C11H18ClN5O3 (±0.013 eV)**

{"isomer": "CNc1nonc1C(=O)O[C@H](Cl)NC[C@@H]1CCCCN1", "enthalpy_above_the_lowest_of_these_ev": 0.000}
{"isomer": "CNc1nonc1C(=O)O[C@H](Cl)NC[C@H]1CCCCN1", "enthalpy_above_the_lowest_of_these_ev": 0.021}

**C14H12FN5OS (±0.014 eV)**

{"isomer": "C[C@H](Sc1oc(F)cc1/C=C/c1nc[nH]n1)c1cnccn1", "enthalpy_above_the_lowest_of_these_ev": 0.000}
{"isomer": "C[C@H](Sc1oc(F)cc1/C=C\\c1nc[nH]n1)c1cnccn1", "enthalpy_above_the_lowest_of_these_ev": 0.168}

**C6H9O5P (±0.02 eV)**

{"isomer": "CCc1ccc(OP(=O)(O)O)o1", "enthalpy_above_the_lowest_of_these_ev": 0.000}
{"isomer": "CO[P@](=O)(O)OCc1ccco1", "enthalpy_above_the_lowest_of_these_ev": 0.581}
{"isomer": "2-dimethoxyphosphoryloxyfuran (COP(=O)(OC)Oc1ccco1)", "enthalpy_above_the_lowest_of_these_ev": 1.221}

**C10H11O3P (±0.03 eV)**

{"isomer": "C#Cc1ccc(P(=O)(OC)OC)cc1", "enthalpy_above_the_lowest_of_these_ev": 0.000}
{"isomer": "CP(C)C(=O)C(=O)Oc1ccccc1", "enthalpy_above_the_lowest_of_these_ev": 1.014}

**C8H11NO3 (±0.02 eV)**

{"isomer": "NC(=O)C1=CCC[C@H]1CC(=O)O", "enthalpy_above_the_lowest_of_these_ev": 0.000}
{"isomer": "CC(=O)Oc1nc(C(C)C)co1", "enthalpy_above_the_lowest_of_these_ev": 0.948}
{"isomer": "CC[C@H]1C(=O)NC(=O)[C@@H]1[C@H]1CO1", "enthalpy_above_the_lowest_of_these_ev": 1.018}
{"isomer": "NC(=O)C(=O)CCC(=O)C1CC1", "enthalpy_above_the_lowest_of_these_ev": 1.150}
{"isomer": "O=CN(CCO)Cc1ccco1", "enthalpy_above_the_lowest_of_these_ev": 1.652}
{"isomer": "C#CCC(=O)O[C@H](C)CC(N)=O", "enthalpy_above_the_lowest_of_these_ev": 1.656}
{"isomer": "COC(=O)CC=C=CNC(C)=O", "enthalpy_above_the_lowest_of_these_ev": 1.927}
{"isomer": "C#CC[C@H](NCC(C)=O)C(=O)O", "enthalpy_above_the_lowest_of_these_ev": 2.334}
{"isomer": "C=C(C)CC(=O)O/N=C/C(C)=O", "enthalpy_above_the_lowest_of_these_ev": 2.912}
{"isomer": "COCC[C@H](N=O)c1ccco1", "enthalpy_above_the_lowest_of_these_ev": 4.392}
{"isomer": "O=[N+]([O-])/C=C/C=C/C=C/CCO", "enthalpy_above_the_lowest_of_these_ev": 5.045}
{"isomer": "O=C[C@H](/C=C/C1CCC1)[N+](=O)[O-]", "enthalpy_above_the_lowest_of_these_ev": 5.308}

**C8H14O3 (±0.02 eV)**

{"isomer": "CC(C)(C)[C@H]1C[C@@H](O)C(=O)O1", "enthalpy_above_the_lowest_of_these_ev": 0.000}
{"isomer": "CC(C)[C@H]1C[C@@H](CO)OC1=O", "enthalpy_above_the_lowest_of_these_ev": 0.077}
{"isomer": "CO[C@H]1C[C@H](C(C)C)C(=O)O1", "enthalpy_above_the_lowest_of_these_ev": 0.253}
{"isomer": "CCC(=O)CCC(=O)CCO", "enthalpy_above_the_lowest_of_these_ev": 0.439}
{"isomer": "CO[C@H]1C[C@H](C(C)C)OC1=O", "enthalpy_above_the_lowest_of_these_ev": 0.584}